Tautomers (computed, gas phase, 298.15 K, from a machine-learned potential, ±2 kJ/mol)

tautomer A	tautomer B	ΔH (A to B) (kJ/mol)	ΔG (A to B) (kJ/mol)	B at equilibrium (%)
CC(=O)OC1CCCCC1Br	C=C(O)OC1CCCCC1Br	111.1	114.7	<1
CC(=O)OC1CCCCC1C(C)=O	C=C(O)C1CCCCC1OC(C)=O	48.3	50.3	<1
CC(=O)OC1CCCCC1C(C)=O	CC(=O)OC1CCCCC1=C(C)O	31.7	36.1	<1
CC(=O)OC1CCCCC1C(C)=O	C=C(O)OC1CCCCC1=C(C)O	156.9	163.0	<1
CC(=O)OC1CCCCC1C(C)=O	C=C(O)OC1CCCCC1C(C)=O	111.2	114.0	<1
CC(=O)OC1CCCCC1C(C)C	C=C(O)OC1CCCCC1C(C)C	113.8	117.4	<1